Bond lengths and angles, computed (isolated molecules, atoms numbered as in the SMILES, hydrogens last):

c1ncc2ccsc2n1:

bond: length (Å)
C1:N2: 1.344
N2:C3: 1.327
C3:C4: 1.396
C4:C5: 1.432
C5:C6: 1.357
C6:S7: 1.732
S7:C8: 1.730
C8:N9: 1.332
N9:C1: 1.328
C8:C4: 1.405

angle: value (degrees)
N2-C1-N9: 127.6
C1-N2-C3: 116.9
N2-C3-C4: 121.7
C3-C4-C5: 132.5
C3-C4-C8: 115.2
C5-C4-C8: 112.3
C4-C5-C6: 111.6
C5-C6-S7: 114.0
C6-S7-C8: 90.7
S7-C8-N9: 124.0
S7-C8-C4: 111.5
N9-C8-C4: 124.5
C8-N9-C1: 114.1

N#CC[C@H](N)C[N+](=O)[O-]:

bond: length (Å)
N1#C2: 1.156
C2-C3: 1.464
C3-C4: 1.532
C4-N5: 1.448
C4-C6: 1.530
C6-N7: 1.490
N7=O8: 1.223
N7-O9: 1.219

angle: value (degrees)
N1-C2-C3: 176.8
C2-C3-C4: 111.2
C3-C4-N5: 109.3
C3-C4-C6: 109.5
N5-C4-C6: 114.7
C4-C6-N7: 109.0
C6-N7-O8: 116.6
C6-N7-O9: 117.9
O8-N7-O9: 125.4